**Enthalpies of homolysis of CC(C)OCC1CCC1, computed (gas phase, 298.15 K, machine-learned potential, ±0.5 kcal/mol)**

bond: radicals formed; enthalpy of homolysis (kcal/mol)
- C-C: [CH3] + C[CH]OCC1CCC1; 85.9
- C-O: C[CH]C + [O]CC1CCC1; 85.7
- C-O: CC(C)[O] + [CH2]C1CCC1; 85.4
- C-C: [CH2]OC(C)C + [CH]1CCC1; 86.9
- C-H: [CH2]C(C)OCC1CCC1 + [H]; 102.0
- C-H: C[C](C)OCC1CCC1 + [H]; 94.9
- C-H: CC(C)O[CH]C1CCC1 + [H]; 92.9
- C-H: CC(C)OC[C]1CCC1 + [H]; 99.6
- C-H: CC(C)OCC1[CH]CC1 + [H]; 100.4
- C-H: CC(C)OCC1C[CH]C1 + [H]; 99.9